Tautomeric equilibria, calculated (isolated molecules, 298.15 K, machine-learned potential, ±0.8 kcal/mol)

tautomer A: tautomer B, ΔH (A to B) (kcal/mol), ΔG (A to B) (kcal/mol), B at equilibrium (%)
COC(O)=C(Oc1csc(NN)c1)C(F)(F)C(=N)O: COC(=O)C(Oc1csc(NN)c1)C(F)(F)C(N)=O, -37.9, -37.9, >99
COC(O)=C(OC1=CSC(=NN)C1)C(F)(F)C(N)=O: COC(=O)C(Oc1csc(NN)c1)C(F)(F)C(N)=O, -21.3, -21.3, >99
COC(O)=C(Oc1csc(NN)c1)C(F)(F)C(N)=O: COC(=O)C(Oc1csc(NN)c1)C(F)(F)C(N)=O, -21.2, -21.3, >99
COC(=O)C(Oc1csc(NN)c1)C(F)(F)C(=N)O: COC(=O)C(Oc1csc(NN)c1)C(F)(F)C(N)=O, -14.8, -15.1, >99
COC(O)=C(P(C)C)[Si](C)(CC#N)c1nc(O)nc(Cl)c1C: COC(=O)C(P(C)C)[Si](C)(CC#N)c1nc(O)nc(Cl)c1C, -18.9, -19.7, >99
COC(O)=C(P(C)C)[Si](C)(CC#N)c1[nH]c(=O)nc(Cl)c1C: COC(=O)C(P(C)C)[Si](C)(CC#N)c1nc(O)nc(Cl)c1C, -19.8, -21.0, >99
COC(=O)C(P(C)C)[Si](C)(CC#N)c1[nH]c(=O)nc(Cl)c1C: COC(=O)C(P(C)C)[Si](C)(CC#N)c1nc(O)nc(Cl)c1C, -0.6, -1.3, 90
COC(O)=C(P(C)C)[Si](C)(CC#N)c1nc(=O)[nH]c(Cl)c1C: COC(=O)C(P(C)C)[Si](C)(CC#N)c1nc(O)nc(Cl)c1C, -22.6, -23.5, >99
COC(O)C(=S)SC1CCCC(C(=O)N=c2cccc[nH]2)SC1: COC(=O)C(S)SC1CCCC(C(=O)Nc2ccccn2)SC1, -23.0, -23.7, >99
COC(O)C(=S)SC1CCCC(=C(O)N=c2cccc[nH]2)SC1: COC(=O)C(S)SC1CCCC(C(=O)Nc2ccccn2)SC1, -42.5, -42.7, >99
COC(=O)C(S)SC1CCCC(C(O)=Nc2ccccn2)SC1: COC(=O)C(S)SC1CCCC(C(=O)Nc2ccccn2)SC1, -8.4, -8.7, >99
COC(=O)C(S)SC1CCCC(=C(O)Nc2ccccn2)SC1: COC(=O)C(S)SC1CCCC(C(=O)Nc2ccccn2)SC1, -15.0, -15.1, >99
COC(=O)C(c1ccn[nH]1)C1CO1: COC(=O)C(c1cc[nH]n1)C1CO1, 0.4, -0.1, 56
COC(O)=C(c1ccn[nH]1)C1CO1: COC(=O)C(c1cc[nH]n1)C1CO1, -16.3, -16.9, >99
COC(O)=C(c1cc[nH]n1)C1CO1: COC(=O)C(c1cc[nH]n1)C1CO1, -17.3, -17.8, >99
COC(=O)C(=C1C=CNN1)C1CO1: COC(=O)C(c1cc[nH]n1)C1CO1, -18.8, -19.5, >99
COC(O)=C(c1ccc(C#N)nn1)C(C)C: COC(=O)C(c1ccc(C#N)nn1)C(C)C, -13.6, -14.3, >99
COC(=O)C(C1=CC=C(C#N)NN1)=C(C)C: COC(=O)C(c1ccc(C#N)nn1)C(C)C, -31.9, -31.2, >99
COC(=O)C(=C1C=CC(C#N)=NN1)C(C)C: COC(=O)C(c1ccc(C#N)nn1)C(C)C, -5.7, -6.3, >99
C=C(O)C1(C(=O)OC)CCCOCC1: COC(=O)C1(C(C)=O)CCCOCC1, -12.3, -13.2, >99
C=C(O)C1(C(=O)OC)CNCc2snnc21: COC(=O)C1(C(C)=O)CNCc2snnc21, -12.3, -13.2, >99